Bonds broken and formed (calculated, isolated molecules, 298.15 K, bond dissociation enthalpies in kJ/mol, from a machine-learned potential, ±2 kJ/mol)

COCCOS(=O)(=O)OC + [H][H] -> CO + CCOS(=O)(=O)OC
Broken: O-C in COCCOS(=O)(=O)OC 361.6, H-H in [H][H] 435.4
Formed: O-H in CO 438.1, C-H in CCOS(=O)(=O)OC 431.7
ΔH = 797.0 - 869.8 = -72.8 kJ/mol

O=CCC(CCC1CC1)[N+](=O)[O-] + Br -> BrC1CC1 + CCC(CC=O)[N+](=O)[O-]
Broken: C-C in O=CCC(CCC1CC1)[N+](=O)[O-] 416.5, Br-H in Br 364.7
Formed: C-Br in BrC1CC1 324.3, C-H in CCC(CC=O)[N+](=O)[O-] 427.7
ΔH = 781.2 - 752.0 = 29.2 kJ/mol

O=C(C=CCCl)CO + [H][H] -> CCl + C=CC(=O)CO
Broken: C-C in O=C(C=CCCl)CO 415.4, H-H in [H][H] 435.4
Formed: C-H in CCl 414.8, C-H in C=CC(=O)CO 463.6
ΔH = 850.8 - 878.4 = -27.6 kJ/mol